## Enthalpies of isomers, computed (isolated molecules, 298.15 K)

### C10H16OS (±0.5 kcal/mol)

isomer                     relative enthalpy (kcal/mol)
C=C[C@@H](S/C=C/OC)C1CCC1  39.6
O=C(CC1CC1)[C@@H]1CCCCS1   0.0

### C12H21N4O5PS (±0.3 kcal/mol)

isomer                                     relative enthalpy (kcal/mol)
COC(=O)C[C@@](COC/C=N\O)(CSCP(C)C)c1nnno1  2.6
COC(=O)C[C@@](COC/C=N/O)(CSCP(C)C)c1nnno1  0.0

### C14H27N3O (±0.8 kcal/mol)

isomer                                             relative enthalpy (kcal/mol)
CN([C@@H]1CCNC[C@H]1NO)[C@H]1CC[C@@H]2CCC[C@@H]21  34.4
N[C@@H]1CCC[C@@H](NC[C@]23CCN[C@H]2COCC3)C1        0.0

### C6H9NO2 (±0.4 kcal/mol)

isomer              relative enthalpy (kcal/mol)
O=C(O)/C=N/CC1CC1   13.7
C=C/C=N/CCC(=O)O    1.3
C=C(C)/C=N/CC(=O)O  0.0